# Conformers (computed, gas phase, atoms numbered as in the SMILES, hydrogens last, machine-learned potential, ±0.004 eV)

## C=CNCc1ccc(Cc2ccnn2C)nn1

conformer: shape, ΔE (eV)
- 1: C1-C2-N3-C4 13°; C2-N3-C4-C5 -77°; N3-C4-C5-C6 -26°; C7-C8-C9-C10 49°; C8-C9-C10-C11 -117°, 0.000
- 2: C1-C2-N3-C4 14°; C2-N3-C4-C5 -78°; N3-C4-C5-C6 -24°; C7-C8-C9-C10 -58°; C8-C9-C10-C11 112°, 0.004
- 3: C1-C2-N3-C4 8°; C2-N3-C4-C5 62°; N3-C4-C5-C6 29°; C7-C8-C9-C10 -49°; C8-C9-C10-C11 117°, 0.042
- 4: C1-C2-N3-C4 -12°; C2-N3-C4-C5 176°; N3-C4-C5-C6 -60°; C7-C8-C9-C10 -57°; C8-C9-C10-C11 110°, 0.053
- 5: C1-C2-N3-C4 -13°; C2-N3-C4-C5 178°; N3-C4-C5-C6 -68°; C7-C8-C9-C10 61°; C8-C9-C10-C11 -106°, 0.054

## C=C[C@H](OC/C=C\C(F)F)c1ccncc1

- 1: C1-C2-C3-O4 -125°; C2-C3-O4-C5 68°; C3-O4-C5-C6 70°; O4-C5-C6-C7 -122°; C6-C7-C8-F9 -120°, 0.000
- 2: C1-C2-C3-O4 -122°; C2-C3-O4-C5 174°; C3-O4-C5-C6 -74°; O4-C5-C6-C7 -18°; C6-C7-C8-F9 -131°, 0.031
- 3: C1-C2-C3-O4 4°; C2-C3-O4-C5 172°; C3-O4-C5-C6 -75°; O4-C5-C6-C7 -17°; C6-C7-C8-F9 -135°, 0.037
- 4: C1-C2-C3-O4 -123°; C2-C3-O4-C5 71°; C3-O4-C5-C6 -164°; O4-C5-C6-C7 25°; C6-C7-C8-F9 67°, 0.074
- 5: C1-C2-C3-O4 0°; C2-C3-O4-C5 164°; C3-O4-C5-C6 -77°; O4-C5-C6-C7 136°; C6-C7-C8-F9 -68°, 0.094

## N#CCCOC(=O)/C=C/c1ccc([N+](=O)[O-])cc1

- 1: C2-C3-C4-O5 59°; C3-C4-O5-C6 79°; C4-O5-C6-O7 0°; O5-C6-C8-C9 -177°; C8-C9-C10-C11 12°, 0.000
- 2: C2-C3-C4-O5 174°; C3-C4-O5-C6 80°; C4-O5-C6-O7 -1°; O5-C6-C8-C9 180°; C8-C9-C10-C11 2°, 0.008
- 3: C2-C3-C4-O5 -57°; C3-C4-O5-C6 -79°; C4-O5-C6-O7 -4°; O5-C6-C8-C9 -10°; C8-C9-C10-C11 -15°, 0.017
- 4: C2-C3-C4-O5 63°; C3-C4-O5-C6 -179°; C4-O5-C6-O7 -1°; O5-C6-C8-C9 179°; C8-C9-C10-C11 -7°, 0.020
- 5: C2-C3-C4-O5 -180°; C3-C4-O5-C6 -180°; C4-O5-C6-O7 0°; O5-C6-C8-C9 180°; C8-C9-C10-C11 -4°, 0.030

## N#CCCOC(=O)/C=C\c1ccc([N+](=O)[O-])cc1

- 1: C2-C3-C4-O5 65°; C3-C4-O5-C6 -168°; C4-O5-C6-O7 -1°; O5-C6-C8-C9 1°; C8-C9-C10-C11 -54°, 0.000
- 2: C2-C3-C4-O5 58°; C3-C4-O5-C6 78°; C4-O5-C6-O7 1°; O5-C6-C8-C9 178°; C8-C9-C10-C11 -144°, 0.012
- 3: C2-C3-C4-O5 -59°; C3-C4-O5-C6 -78°; C4-O5-C6-O7 1°; O5-C6-C8-C9 -178°; C8-C9-C10-C11 -140°, 0.018
- 4: C2-C3-C4-O5 -63°; C3-C4-O5-C6 -87°; C4-O5-C6-O7 -1°; O5-C6-C8-C9 -62°; C8-C9-C10-C11 133°, 0.022
- 5: C2-C3-C4-O5 -174°; C3-C4-O5-C6 -80°; C4-O5-C6-O7 2°; O5-C6-C8-C9 -180°; C8-C9-C10-C11 144°, 0.023